# Proton affinities, calculated (isolated molecules, 298.15 K, ±0.7 kcal/mol)

## c1ccc2nc(N=NC3CCCCC3)ncc2c1

ion formed	atom	proton affinity (kcal/mol)
c1ccc2nc(N=NC3CCCCC3)[nH+]cc2c1	N	228.6
c1ccc2[nH+]c(N=NC3CCCCC3)ncc2c1	N	228.1

## c1ccc2nc(SC3CCC4CCOC4N3)nnc2c1

ion formed	atom	proton affinity (kcal/mol)
c1ccc2nc(SC3CCC4CCOC4N3)[nH+]nc2c1	N	234.7
c1ccc2nc(SC3CCC4CCOC4[NH2+]3)nnc2c1	N	233.4
c1ccc2[nH+]c(SC3CCC4CCOC4N3)nnc2c1	N	229.0
c1ccc2[nH+]nc(SC3CCC4CCOC4N3)nc2c1	N	222.6